**Isomers of C7H10O2S (computed, isolated molecules, 298.15 K, ±0.2 kcal/mol)**

isomer: enthalpy above the lowest of these (kcal/mol)
C=C(C)C(=O)/C=C\[C@H](O)S: 0.0
C=C(C)C(=O)/C=C/[C@H](O)S: 0.6